Enthalpies of isomers of C13H16N2O, computed (gas phase, 298.15 K, ±1.1 kJ/mol)

isomer: ΔH relative to the lowest isomer listed (kJ/mol)
N#C[C@@H]1CCCO[C@H]1CNc1ccccc1: 0.0
N#C[C@@H]1CCCO[C@@H]1CNc1ccccc1: 2.6